Calculated conformers (isolated molecules, atoms numbered as in the SMILES, hydrogens last, machine-learned potential, ±0.1 kcal/mol)

COc1nc(N(N)C[C@@H](c2cccnc2)P(C)C)c2nonc2n1

conformer  shape                                                                                                                   energy above the lowest (kcal/mol)
1          C1-O2-C3-N4 -180°; N4-C5-N6-N7 2°; C5-N6-N7-H28 13°; C5-N6-C8-C9 89°; N6-C8-C9-C10 55°; hydrogen bond N7-H···N4 2.12 Å  0.00
2          C1-O2-C3-N4 180°; N4-C5-N6-N7 4°; C5-N6-N7-H28 16°; C5-N6-C8-C9 95°; N6-C8-C9-C10 -60°                                  0.24
3          C1-O2-C3-N4 180°; N4-C5-N6-N7 -1°; C5-N6-N7-H28 83°; C5-N6-C8-C9 102°; N6-C8-C9-C10 -175°                               0.94
4          C1-O2-C3-N4 179°; N4-C5-N6-N7 176°; C5-N6-N7-H28 49°; C5-N6-C8-C9 76°; N6-C8-C9-C10 55°                                 1.23
5          C1-O2-C3-N4 180°; N4-C5-N6-N7 179°; C5-N6-N7-H28 -63°; C5-N6-C8-C9 69°; N6-C8-C9-C10 47°                                1.79

COc1nc(N)ns1

conformer  shape                                energy above the lowest (kcal/mol)
1          C1-O2-C3-N4 0°; N4-C5-N6-H12 162°    0.00
2          C1-O2-C3-N4 179°; N4-C5-N6-H12 161°  2.09

COc1nc(/N=N\c2nsc(C(N)=O)n2)nc(O)c1C(C)C

conformer  shape                                                                                            energy above the lowest (kcal/mol)
1          C1-O2-C3-N4 -1°; N4-C5-N6-N7 54°; N6-N7-C8-N9 -137°; S10-C11-C12-N13 179°; C11-C12-N13-H26 2°    0.00
2          C1-O2-C3-N4 -2°; N4-C5-N6-N7 52°; N6-N7-C8-N9 56°; S10-C11-C12-N13 179°; C11-C12-N13-H26 -3°     0.05
3          C1-O2-C3-N4 2°; N4-C5-N6-N7 -50°; N6-N7-C8-N9 -58°; S10-C11-C12-N13 -179°; C11-C12-N13-H26 178°  0.07
4          C1-O2-C3-N4 -1°; N4-C5-N6-N7 128°; N6-N7-C8-N9 -54°; S10-C11-C12-N13 -178°; C11-C12-N13-H26 2°   0.60